Effects of one substituent (calculated, gas phase, 298.15 K, ±0.5 kcal/mol)

**Bond dissociation enthalpy**

substituent: molecule | product | bond dissociation enthalpy (kcal/mol)
benzyl: NC(CCc1ccccc1)Cc1ccccc1 | NC([CH]c1ccccc1)CCc1ccccc1 + [H] | 88.1
methylsulfonyl: CS(=O)(=O)CC(N)Cc1ccccc1 | CS(=O)(=O)CC(N)[CH]c1ccccc1 + [H] | 88.5
trifluoromethyl: NC(Cc1ccccc1)CC(F)(F)F | NC([CH]c1ccccc1)CC(F)(F)F + [H] | 89.7
ethyl: CCCC(N)Cc1ccccc1 | CCCC(N)[CH]c1ccccc1 + [H] | 90.1
formyl: NC(CC=O)Cc1ccccc1 | NC([CH]c1ccccc1)CC=O + [H] | 90.3

H: CNCC(N)=O | C[NH] + [CH2]C(N)=O | 81.2
acetyl: CC(=O)CNCC(N)=O | CC(=O)C[NH] + [CH2]C(N)=O | 81.4
carboxy: NC(=O)CNCC(=O)O | [CH2]C(N)=O + [NH]CC(=O)O | 81.5
fluoro: NC(=O)CNCF | [CH2]C(N)=O + [NH]CF | 83.0
bromo: NC(=O)CNCBr | [CH2]C(N)=O + [NH]CBr | 84.4

**Deprotonation enthalpy**

substituent: molecule | product | deprotonation enthalpy (kcal/mol)
trifluoromethyl: O=CC(c1ccccc1)C(F)(F)F | O=C[C-](c1ccccc1)C(F)(F)F | 333.0
4-methylphenyl: Cc1ccc(C(C=O)c2ccccc2)cc1 | Cc1ccc([C-](C=O)c2ccccc2)cc1 | 340.7
aminomethyl: NCC(C=O)c1ccccc1 | NC[C-](C=O)c1ccccc1 | 346.9
H: O=CCc1ccccc1 | O=C[CH-]c1ccccc1 | 347.1
tert-butyl: CC(C)(C)C(C=O)c1ccccc1 | CC(C)(C)[C-](C=O)c1ccccc1 | 353.6